Isomers of C6H9NS, calculated (gas phase, 298.15 K, machine-learned potential, ±0.18 kcal/mol)

isomer	ΔH relative to the lowest isomer listed (kcal/mol)
C#CC[C@H]1N[C@H]1SC	0.5
C#CC[C@H]1N[C@@H]1SC	0.0